Conformers of N#CCC[C@@H](Cl)CO, calculated (gas phase, atoms numbered as in the SMILES, hydrogens last, from a machine-learned potential, ±0.4 kJ/mol)

conformer: shape | ΔE (kJ/mol)
1: C2-C3-C4-C5 -54°; C3-C4-C5-Cl6 -177°; C4-C5-C7-O8 -51°; C5-C7-O8-H16 -65° | 0.0
2: C2-C3-C4-C5 177°; C3-C4-C5-Cl6 62°; C4-C5-C7-O8 176°; C5-C7-O8-H16 61° | 1.3
3: C2-C3-C4-C5 60°; C3-C4-C5-Cl6 63°; C4-C5-C7-O8 61°; C5-C7-O8-H16 173° | 3.9
4: C2-C3-C4-C5 177°; C3-C4-C5-Cl6 -62°; C4-C5-C7-O8 -66°; C5-C7-O8-H16 -63° | 4.7
5: C2-C3-C4-C5 -173°; C3-C4-C5-Cl6 -178°; C4-C5-C7-O8 -51°; C5-C7-O8-H16 -64° | 5.7